**Deprotonation enthalpies of NCc1cccc(C(=O)CC=O)c1 (computed, isolated molecules, 298.15 K, ±0.6 kcal/mol)**

ion formed	atom	deprotonation enthalpy (kcal/mol)
NCc1cccc(C(=O)[CH-]C=O)c1	C	334.1
[NH-]Cc1cccc(C(=O)CC=O)c1	N	380.5